Geometry (computed, gas phase, Å, at the energy minimum):

27
C9H11N5O2
O -0.94 2.55 1.70
N 0.14 0.48 2.08
H -0.40 -0.35 2.21
H 1.06 -0.29 -0.30
C -0.50 -1.26 -3.22
N -1.34 0.82 0.29
C 0.28 -0.39 -1.04
H -2.13 1.44 0.19
O 1.51 2.02 2.99
N 0.01 -1.97 -4.25
C -1.79 -0.72 -3.02
C -0.33 1.44 1.10
H -0.25 2.95 2.25
H 1.45 0.30 5.00
C 1.05 0.88 3.01
C 1.49 -0.15 4.02
H 0.88 -1.04 3.99
C -2.00 -0.04 -1.85
C -0.97 0.14 -0.86
H -2.56 -0.83 -3.76
H 0.53 1.76 0.51
N 1.24 -2.19 -3.85
H -2.97 0.39 -1.65
H 1.88 -2.71 -4.43
C 0.51 -1.10 -2.24
H 2.52 -0.42 3.80
N 1.63 -1.71 -2.68
SMILES: CC(=O)N[C@H](O)Nc1ccc2n[nH]nc2c1